# Conformers (calculated, isolated molecules, atoms numbered as in the SMILES, hydrogens last, ±0.004 eV)

## C[C@@H](CC1CCC1)OC(=O)CCN

conformer: shape | energy above the lowest (eV)
1: C1-C2-C3-C4 -67°; C2-C3-C4-C5 -169°; C1-C2-O8-C9 81°; C2-O8-C9-O10 0°; O8-C9-C11-C12 -179° | 0.000
2: C1-C2-C3-C4 -73°; C2-C3-C4-C5 76°; C1-C2-O8-C9 154°; C2-O8-C9-O10 -1°; O8-C9-C11-C12 180° | 0.013
3: C1-C2-C3-C4 -67°; C2-C3-C4-C5 79°; C1-C2-O8-C9 82°; C2-O8-C9-O10 0°; O8-C9-C11-C12 -176° | 0.018
4: C1-C2-C3-C4 -176°; C2-C3-C4-C5 67°; C1-C2-O8-C9 82°; C2-O8-C9-O10 4°; O8-C9-C11-C12 58° | 0.044
5: C1-C2-C3-C4 -176°; C2-C3-C4-C5 170°; C1-C2-O8-C9 84°; C2-O8-C9-O10 0°; O8-C9-C11-C12 177° | 0.046

## C[Si](C)(C)NC[C@@H]1CCC[C@@H](C(N)=O)CC1

1: C1-Si2-N5-C6 -59°; Si2-N5-C6-C7 130°; N5-C6-C7-C8 -63°; C10-C11-C12-N13 -121°; C11-C12-N13-H37 0° | 0.000
2: C1-Si2-N5-C6 176°; Si2-N5-C6-C7 131°; N5-C6-C7-C8 65°; C10-C11-C12-N13 -99°; C11-C12-N13-H37 178° | 0.025
3: C1-Si2-N5-C6 58°; Si2-N5-C6-C7 135°; N5-C6-C7-C8 60°; C10-C11-C12-N13 -122°; C11-C12-N13-H37 6° | 0.039
4: C1-Si2-N5-C6 83°; Si2-N5-C6-C7 -67°; N5-C6-C7-C8 -62°; C10-C11-C12-N13 -122°; C11-C12-N13-H37 3° | 0.039
5: C1-Si2-N5-C6 -160°; Si2-N5-C6-C7 -70°; N5-C6-C7-C8 -56°; C10-C11-C12-N13 27°; C11-C12-N13-H37 -180° | 0.080

## OC/N=C\c1ccc(Cl)cc1

1: H12-O1-C2-N3 -31°; O1-C2-N3-C4 -152°; N3-C4-C5-C6 150° | 0.000
2: H12-O1-C2-N3 54°; O1-C2-N3-C4 92°; N3-C4-C5-C6 -38° | 0.022
3: H12-O1-C2-N3 -175°; O1-C2-N3-C4 157°; N3-C4-C5-C6 -150° | 0.157

19
OC/N=C\c1ccc(Cl)cc1 conformer 1, 0.000 eV
O -0.67 2.35 -3.05
C -0.27 1.25 -2.26
N -1.45 0.51 -1.86
C -1.49 -0.17 -0.79
C -0.46 -0.40 0.24
C -0.89 -0.62 1.55
C 0.01 -0.83 2.58
C 1.37 -0.86 2.29
Cl 2.50 -1.12 3.56
C 1.83 -0.68 0.99
C 0.91 -0.45 -0.03
H -1.47 2.07 -3.51
H 0.37 0.58 -2.84
H 0.29 1.66 -1.42
H -2.45 -0.63 -0.57
H -1.95 -0.61 1.76
H -0.33 -0.98 3.59
H 2.88 -0.72 0.79
H 1.28 -0.34 -1.04

19
OC/N=C\c1ccc(Cl)cc1 conformer 2, 0.022 eV
O -1.56 -1.85 1.96
C -1.56 -2.03 0.56
N -2.31 -0.98 -0.09
C -1.71 0.07 -0.49
C -0.28 0.46 -0.39
C 0.51 0.19 0.73
C 1.83 0.61 0.76
C 2.36 1.30 -0.32
Cl 4.01 1.82 -0.27
C 1.59 1.59 -1.43
C 0.26 1.18 -1.45
H -2.47 -1.78 2.24
H -2.03 -2.98 0.30
H -0.51 -2.06 0.26
H -2.33 0.80 -1.01
H 0.09 -0.32 1.58
H 2.45 0.42 1.63
H 2.01 2.14 -2.26
H -0.36 1.42 -2.31

19
OC/N=C\c1ccc(Cl)cc1 conformer 3, 0.157 eV
O 0.94 -2.33 -3.03
C 0.71 -1.79 -1.74
N 1.76 -0.84 -1.51
C 1.63 0.11 -0.68
C 0.50 0.47 0.21
C 0.35 1.83 0.52
C -0.69 2.26 1.34
C -1.57 1.32 1.87
Cl -2.86 1.85 2.89
C -1.42 -0.03 1.60
C -0.39 -0.45 0.77
H 0.21 -2.91 -3.24
H 0.78 -2.58 -0.98
H -0.29 -1.33 -1.69
H 2.47 0.80 -0.63
H 1.05 2.55 0.12
H -0.81 3.31 1.57
H -2.10 -0.74 2.04
H -0.26 -1.51 0.59

## NS(=O)(=O)[C@@H]1[C@@H](SCc2nnsn2)[C@@H]2CCSCC[C@@]2(Cl)C[C@@H]1Cl

1: H25-N1-S2-O3 -135°; N1-S2-C5-C6 35°; C5-C6-S7-C8 48°; C6-S7-C8-C9 62°; S7-C8-C9-N10 -97° | 0.000
2: H25-N1-S2-O3 -130°; N1-S2-C5-C6 35°; C5-C6-S7-C8 82°; C6-S7-C8-C9 -75°; S7-C8-C9-N10 87° | 0.032
3: H25-N1-S2-O3 114°; N1-S2-C5-C6 -88°; C5-C6-S7-C8 -109°; C6-S7-C8-C9 151°; S7-C8-C9-N10 -58°; S2 on C5 equatorial; S7 on C6 equatorial; C15 on C14 equatorial; C19 on C20 equatorial; Cl21 on C20 axial; Cl24 on C23 axial; hydrogen bond N1-H···N10 2.12 Å | 0.039
4: H25-N1-S2-O3 -115°; N1-S2-C5-C6 154°; C5-C6-S7-C8 81°; C6-S7-C8-C9 -77°; S7-C8-C9-N10 89°; S2 on C5 equatorial; S7 on C6 equatorial; C15 on C14 equatorial; C19 on C20 equatorial; Cl21 on C20 axial; Cl24 on C23 axial | 0.095
5: H25-N1-S2-O3 149°; N1-S2-C5-C6 153°; C5-C6-S7-C8 -114°; C6-S7-C8-C9 -67°; S7-C8-C9-N10 90°; S2 on C5 equatorial; S7 on C6 equatorial; C15 on C14 equatorial; C19 on C20 equatorial; Cl21 on C20 axial; Cl24 on C23 axial | 0.102

## NS(=O)(=O)[C@@H]1[C@@H](SCc2nnsn2)[C@@H]2CCSCC[C@]2(Cl)C[C@@H]1Cl

1: H25-N1-S2-O3 53°; N1-S2-C5-C6 -148°; C5-C6-S7-C8 -60°; C6-S7-C8-C9 -34°; S7-C8-C9-N10 120°; S2 on C5 axial; S7 on C6 axial; C15 on C14 axial; C19 on C20 equatorial; Cl21 on C20 axial; Cl24 on C23 equatorial | 0.000
2: H25-N1-S2-O3 22°; N1-S2-C5-C6 -152°; C5-C6-S7-C8 -90°; C6-S7-C8-C9 -83°; S7-C8-C9-N10 65°; S2 on C5 axial; S7 on C6 axial; C15 on C14 axial; C19 on C20 equatorial; Cl21 on C20 axial; Cl24 on C23 equatorial | 0.077
3: H25-N1-S2-O3 22°; N1-S2-C5-C6 -152°; C5-C6-S7-C8 -87°; C6-S7-C8-C9 -77°; S7-C8-C9-N10 -91°; S2 on C5 axial; S7 on C6 axial; C15 on C14 axial; C19 on C20 equatorial; Cl21 on C20 axial; Cl24 on C23 equatorial | 0.079
4: H25-N1-S2-O3 21°; N1-S2-C5-C6 -150°; C5-C6-S7-C8 -130°; C6-S7-C8-C9 -66°; S7-C8-C9-N10 92°; S2 on C5 axial; S7 on C6 axial; C15 on C14 axial; C19 on C20 equatorial; Cl21 on C20 axial; Cl24 on C23 equatorial | 0.127
5: H25-N1-S2-O3 52°; N1-S2-C5-C6 -150°; C5-C6-S7-C8 -77°; C6-S7-C8-C9 101°; S7-C8-C9-N10 87°; S2 on C5 axial; S7 on C6 axial; C15 on C14 axial; C19 on C20 equatorial; Cl21 on C20 axial; Cl24 on C23 equatorial | 0.177

## NS(=O)(=O)[C@@H]1[C@@H](SCc2nnsn2)[C@H]2CCSCC[C@]2(Cl)C[C@@H]1Cl

1: H25-N1-S2-O3 -176°; N1-S2-C5-C6 -153°; C5-C6-S7-C8 -101°; C6-S7-C8-C9 42°; S7-C8-C9-N10 51°; S2 on C5 axial; S7 on C6 axial; C15 on C14 equatorial; C19 on C20 equatorial; Cl21 on C20 axial; Cl24 on C23 equatorial | 0.000
2: H25-N1-S2-O3 -177°; N1-S2-C5-C6 -148°; C5-C6-S7-C8 -88°; C6-S7-C8-C9 89°; S7-C8-C9-N10 -82°; S2 on C5 axial; S7 on C6 axial; C15 on C14 equatorial; C19 on C20 equatorial; Cl21 on C20 axial; Cl24 on C23 equatorial | 0.041
3: H25-N1-S2-O3 18°; N1-S2-C5-C6 -155°; C5-C6-S7-C8 -103°; C6-S7-C8-C9 43°; S7-C8-C9-N10 54°; S2 on C5 axial; S7 on C6 axial; C15 on C14 equatorial; C19 on C20 equatorial; Cl21 on C20 axial; Cl24 on C23 equatorial | 0.101
4: H25-N1-S2-O3 -6°; N1-S2-C5-C6 -55°; C5-C6-S7-C8 -90°; C6-S7-C8-C9 -75°; S7-C8-C9-N10 -85°; S2 on C5 axial; S7 on C6 axial; C15 on C14 equatorial; C19 on C20 equatorial; Cl21 on C20 axial; Cl24 on C23 equatorial | 0.183
5: H25-N1-S2-O3 24°; N1-S2-C5-C6 -155°; C5-C6-S7-C8 -84°; C6-S7-C8-C9 169°; S7-C8-C9-N10 -89°; S2 on C5 axial; S7 on C6 axial; C15 on C14 equatorial; C19 on C20 equatorial; Cl21 on C20 axial; Cl24 on C23 equatorial | 0.185